Conformers (computed, gas phase, atoms numbered as in the SMILES, hydrogens last, from a machine-learned potential, ±0.4 kJ/mol)

**C=C/C=C/C(C)C**

conformer: shape | relative energy (kJ/mol)
1: C1-C2-C3-C4 180°; C3-C4-C5-C6 -119° | 0.00
2: C1-C2-C3-C4 -179°; C3-C4-C5-C6 3° | 1.19
3: C1-C2-C3-C4 -35°; C3-C4-C5-C6 -122° | 12.58

**C=C/C=C\C(C)C**

1: C1-C2-C3-C4 180°; C3-C4-C5-C6 -119° | 0.00
2: C1-C2-C3-C4 41°; C3-C4-C5-C6 131° | 12.31
3: C1-C2-C3-C4 -180°; C3-C4-C5-C6 63° | 12.81
4: C1-C2-C3-C4 55°; C3-C4-C5-C6 27° | 30.51

**C[P@@](CB(O)O)[C@H](N)c1[nH]cc2c1[C@@H](B(O)O)C2**

1: C1-P2-C3-B4 -180°; P2-C3-B4-O5 133°; C3-B4-O5-H24 179°; C3-B4-O6-H25 6°; C1-P2-C7-N8 -177°; hydrogen bond O6-H···N8 1.81 Å | 0.00
2: C1-P2-C3-B4 58°; P2-C3-B4-O5 89°; C3-B4-O5-H24 -179°; C3-B4-O6-H25 -3°; C1-P2-C7-N8 -169°; hydrogen bond O17-H···N8 1.99 Å | 11.91
3: C1-P2-C3-B4 160°; P2-C3-B4-O5 -100°; C3-B4-O5-H24 171°; C3-B4-O6-H25 -174°; C1-P2-C7-N8 -54° | 12.13
4: C1-P2-C3-B4 59°; P2-C3-B4-O5 93°; C3-B4-O5-H24 -178°; C3-B4-O6-H25 178°; C1-P2-C7-N8 -169° | 31.83
5: C1-P2-C3-B4 63°; P2-C3-B4-O5 94°; C3-B4-O5-H24 -177°; C3-B4-O6-H25 177°; C1-P2-C7-N8 -171° | 40.24

**C#C[C@@H](O)CC(=O)CCCl**

1: C2-C3-O4-H13 -172°; C2-C3-C5-C6 177°; C3-C5-C6-O7 5°; C5-C6-C8-C9 -179°; C6-C8-C9-Cl10 -179°; hydrogen bond O4-H···O7 2.12 Å | 0.00
2: C2-C3-O4-H13 -175°; C2-C3-C5-C6 176°; C3-C5-C6-O7 7°; C5-C6-C8-C9 -153°; C6-C8-C9-Cl10 71°; hydrogen bond O4-H···O7 2.11 Å | 0.57
3: C2-C3-O4-H13 66°; C2-C3-C5-C6 -64°; C3-C5-C6-O7 -22°; C5-C6-C8-C9 44°; C6-C8-C9-Cl10 60°; hydrogen bond O4-H···O7 2.03 Å | 4.07
4: C2-C3-O4-H13 61°; C2-C3-C5-C6 -68°; C3-C5-C6-O7 -8°; C5-C6-C8-C9 -41°; C6-C8-C9-Cl10 -58°; hydrogen bond O4-H···O7 2.07 Å | 6.31
5: C2-C3-O4-H13 43°; C2-C3-C5-C6 63°; C3-C5-C6-O7 59°; C5-C6-C8-C9 178°; C6-C8-C9-Cl10 179° | 7.79

**OB(O)Sc1cncnc1**

1: H11-O1-B2-O3 180°; O1-B2-O3-H12 180°; O1-B2-S4-C5 -180°; B2-S4-C5-C6 94° | 0.00
2: H11-O1-B2-O3 0°; O1-B2-O3-H12 0°; O1-B2-S4-C5 2°; B2-S4-C5-C6 -75° | 8.78
3: H11-O1-B2-O3 -177°; O1-B2-O3-H12 179°; O1-B2-S4-C5 88°; B2-S4-C5-C6 92° | 24.80

**Cc1nc([Si](C)(C)C)nc2ocnc12**

1: N3-C4-Si5-C6 179° | 0.00
2: N3-C4-Si5-C6 -1° | 0.63